Calculated bond dissociation enthalpies (isolated molecules, 298.15 K, from a machine-learned potential, ±0.03 eV):

Cc1cccc(CCN(C)C)c1

| bond | radicals formed | bond dissociation enthalpy (eV) |
| --- | --- | --- |
| C-H | Cc1cc[c]c(CCN(C)C)c1 + [H] (hydrogen atom) | 4.894 |
| C-H | Cc1[c]ccc(CCN(C)C)c1 + [H] (hydrogen atom) | 4.890 |
| C-H | Cc1[c]c(CCN(C)C)ccc1 + [H] (hydrogen atom) | 4.874 |
| C-H | Cc1c[c]cc(CCN(C)C)c1 + [H] (hydrogen atom) | 4.872 |
| C-C | [CH3] (methyl radical) + CN(C)CCc1c[c]ccc1 | 4.466 |
| C-C | Cc1c[c]ccc1 + [CH2]CN(C)C | 4.434 |
| C-H | [CH2]N(C)CCc1cccc(C)c1 + [H] (hydrogen atom) | 4.016 |
| C-H | Cc1cccc(C[CH]N(C)C)c1 + [H] (hydrogen atom) | 4.004 |
| C-H | [CH2]c1cccc(CCN(C)C)c1 + [H] (hydrogen atom) | 3.881 |
| C-H | Cc1cccc([CH]CN(C)C)c1 + [H] (hydrogen atom) | 3.812 |
| C-N | [CH2]Cc1cccc(C)c1 + C[N]C | 3.453 |
| C-N | C[N]CCc1cccc(C)c1 + [CH3] (methyl radical) | 3.376 |
| C-C | [CH2]c1cccc(C)c1 + [CH2]N(C)C | 2.989 |

C#Cc1nncnc1C(C)Cc1ccccc1

| bond | radicals formed | bond dissociation enthalpy (eV) |
| --- | --- | --- |
| C-C | [C]#C + CC(Cc1ccccc1)c1[c]nncn1 | 5.801 |
| C-H | [C]#Cc1nncnc1C(C)Cc1ccccc1 + [H] (hydrogen atom) | 5.799 |
| C-H | C#Cc1nncnc1C(C)Cc1cc[c]cc1 + [H] (hydrogen atom) | 4.900 |
| C-H | C#Cc1nncnc1C(C)Cc1c[c]ccc1 + [H] (hydrogen atom) | 4.889 |
| C-H | C#Cc1nncnc1C(C)Cc1[c]cccc1 + [H] (hydrogen atom) | 4.877 |
| C-H | C#Cc1nn[c]nc1C(C)Cc1ccccc1 + [H] (hydrogen atom) | 4.780 |
| C-C | C#Cc1nncnc1C([CH2])C + [c]1ccccc1 (phenyl radical) | 4.566 |
| C-H | C#Cc1nncnc1C([CH2])Cc1ccccc1 + [H] (hydrogen atom) | 4.436 |
| C-C | C#Cc1[c]ncnn1 + C[CH]Cc1ccccc1 | 4.354 |
| C-H | C#Cc1nncnc1C(C)[CH]c1ccccc1 + [H] (hydrogen atom) | 3.950 |
| C-H | C#Cc1nncnc1[C](C)Cc1ccccc1 + [H] (hydrogen atom) | 3.874 |
| C-C | C#Cc1nncnc1[CH]Cc1ccccc1 + [CH3] (methyl radical) | 3.404 |
| C-C | C#Cc1nncnc1[CH]C + [CH2]c1ccccc1 (benzyl radical) | 2.823 |